Computed geometry and vibrations (gas phase, Å, at the energy minimum)

**C(/C=C\C1CC1)=C/C=C/[C@@H]1CO1, C11H14O**

Vibrational wavenumbers, cm⁻¹: 24, 50, 58, 60, 130, 143, 183, 191, 245, 307, 363, 404, 409, 466, 556, 561, 715, 757, 776, 806, 825, 830, 859, 865, 871, 913, 959, 960, 963, 989, 1007, 1013, 1052, 1077, 1096, 1122, 1126, 1156, 1163, 1184, 1204, 1211, 1222, 1252, 1272, 1280, 1297, 1330, 1354, 1405, 1430, 1474, 1491, 1512, 1528, 1624, 1684, 1694, 3106, 3138, 3138, 3146, 3150, 3154, 3156, 3165, 3179, 3187, 3199, 3202, 3233, 3247
Zero-point energy: 579.6 kJ/mol
Entropy at 298.15 K (vibrations below 60 cm^-1 counted as 60): 469.2 J/(mol K)
Rotational constants (GHz): 4.954, 0.224, 0.221

26
C11H14O
H 1.39 -0.09 -0.19
H -2.28 -0.11 0.84
C -1.04 -1.47 2.75
H 0.80 -2.26 3.61
H 2.25 0.99 -2.09
C -0.47 -0.90 1.67
C 0.43 1.83 -2.91
H 0.16 1.81 -5.12
H 0.61 -1.00 1.55
H -2.10 -1.39 2.91
H 2.11 3.26 -3.18
C 0.91 1.80 -4.35
H -1.94 -3.52 4.37
C -0.28 -2.22 3.76
H 0.49 3.89 -3.74
C -1.22 -0.18 0.67
C -0.71 0.41 -0.44
O -0.66 -2.01 5.12
C 0.69 0.43 -0.83
C -0.90 -3.29 4.54
C 1.18 1.05 -1.91
H 1.78 1.19 -4.56
H -0.63 1.90 -2.78
H -0.28 -4.09 4.93
C 1.11 3.03 -3.53
H -1.41 0.93 -1.08

**C(=C/C1CC1)/C=C/C=C/[C@@H]1CO1, C11H14O**

Vibrational wavenumbers, cm⁻¹: 32, 51, 57, 79, 117, 132, 219, 225, 241, 273, 330, 350, 447, 486, 522, 542, 685, 745, 777, 816, 826, 841, 850, 865, 896, 939, 957, 960, 986, 989, 1024, 1056, 1083, 1096, 1107, 1129, 1138, 1146, 1162, 1174, 1196, 1206, 1224, 1234, 1260, 1277, 1308, 1322, 1327, 1379, 1424, 1459, 1472, 1514, 1528, 1633, 1680, 1697, 3107, 3137, 3139, 3140, 3141, 3142, 3145, 3148, 3158, 3161, 3174, 3202, 3230, 3243
Zero-point energy: 578.7 kJ/mol
Entropy at 298.15 K (vibrations below 60 cm^-1 counted as 60): 468.9 J/(mol K)
Rotational constants (GHz): 3.279, 0.245, 0.234

26
C11H14O
C 0.42 5.24 1.59
C -0.44 0.87 -0.64
H 1.81 3.55 1.56
H -1.26 1.30 -1.20
H -1.83 -0.89 -2.07
H -0.62 5.49 1.38
C -0.88 -2.69 -1.58
H 1.19 1.35 0.70
C -0.23 -0.46 -0.70
O 1.28 5.28 0.45
C 0.15 3.10 0.22
H -0.66 3.56 -0.34
H 1.27 -3.47 1.07
H -1.54 -3.24 -2.24
C 0.97 4.00 1.04
H 0.26 -5.53 0.02
C 0.14 -3.49 -0.85
C 0.37 1.78 0.14
H -0.40 -2.73 1.16
C -0.32 -4.63 0.02
H 0.83 5.65 2.50
H 0.60 -0.88 -0.14
C -1.04 -1.35 -1.49
H 1.06 -3.67 -1.39
C 0.28 -3.39 0.65
H -1.39 -4.76 0.12

**Cc1ccc(CC(=O)C(=O)C[S@@](C)=O)cc1, C12H14O3S**

Vibrational wavenumbers, cm⁻¹: 32, 36, 42, 59, 62, 72, 83, 130, 138, 202, 227, 259, 273, 302, 324, 355, 375, 392, 405, 412, 458, 514, 540, 551, 647, 651, 694, 700, 732, 755, 813, 829, 858, 859, 889, 940, 954, 966, 988, 989, 1012, 1041, 1062, 1066, 1118, 1129, 1141, 1186, 1206, 1213, 1221, 1245, 1294, 1316, 1331, 1338, 1353, 1419, 1440, 1445, 1450, 1465, 1468, 1497, 1502, 1554, 1622, 1662, 1751, 1766, 3040, 3041, 3074, 3079, 3108, 3129, 3137, 3148, 3155, 3159, 3169, 3173, 3185, 3192
Zero-point energy: 619.7 kJ/mol
Entropy at 298.15 K (vibrations below 60 cm^-1 counted as 60): 555.0 J/(mol K)
Rotational constants (GHz): 0.635, 0.399, 0.307

30
C12H14O3S
H 0.07 -2.28 2.31
H -1.34 1.62 -1.82
H 1.62 -0.43 -3.87
C 0.98 -0.97 0.88
H -2.65 1.51 2.51
H 1.78 0.95 1.43
C -2.58 0.95 1.57
H 2.50 1.53 -0.86
H 1.30 -1.19 3.01
H 2.25 1.11 -3.29
C -0.56 -0.27 2.63
H 3.28 -0.31 -3.29
C 0.50 -1.28 2.28
C -1.73 1.02 -0.99
C 2.01 0.58 -0.67
H 0.97 -2.21 -2.28
O -2.21 -1.40 1.32
O -2.62 3.20 0.20
C -1.85 -0.34 1.78
O -0.46 0.58 3.48
C 1.80 -0.30 -1.73
S -1.68 2.09 0.45
C 0.75 -1.84 -0.18
H -3.56 0.78 1.13
H 0.24 -2.78 0.01
C 2.26 0.04 -3.12
H -2.76 0.74 -1.19
C 1.61 0.25 0.62
H -1.10 0.15 -0.84
C 1.16 -1.51 -1.47

**C[S@@](=O)/C=C/[C@H]1C[C@H]1CF, C7H11FOS**

Vibrational wavenumbers, cm⁻¹: 32, 51, 99, 105, 142, 202, 231, 277, 299, 317, 357, 393, 465, 493, 576, 692, 745, 778, 815, 853, 884, 951, 970, 977, 993, 1018, 1032, 1052, 1074, 1114, 1136, 1158, 1193, 1223, 1249, 1287, 1319, 1330, 1376, 1405, 1452, 1454, 1471, 1503, 1524, 1683, 3042, 3064, 3115, 3145, 3149, 3153, 3159, 3170, 3175, 3179, 3240
Zero-point energy: 444.7 kJ/mol
Entropy at 298.15 K (vibrations below 60 cm^-1 counted as 60): 440.6 J/(mol K)
Rotational constants (GHz): 1.893, 0.569, 0.506

21
C7H11FOS
H -2.03 0.33 -2.00
H -2.54 1.64 0.77
O 1.95 -2.08 -1.03
H 2.31 -1.38 1.64
H 3.93 -1.93 1.11
C 0.30 0.22 -0.60
H 3.66 -0.20 1.45
C 1.60 0.43 -0.35
C -0.74 1.24 -0.44
F -1.80 -0.75 1.84
H -0.39 2.23 -0.19
H 0.03 -0.77 -0.95
C -2.37 -0.52 0.60
H 2.01 1.37 -0.02
H -2.39 2.09 -1.68
C -1.98 1.17 -1.31
C 3.21 -1.12 1.08
H -3.44 -0.69 0.70
S 2.74 -0.89 -0.65
H -1.96 -1.26 -0.09
C -2.09 0.87 0.15

**C[S@@](=O)/C=C\[C@@H]1C[C@@H]1CF, C7H11FOS**

Vibrational wavenumbers, cm⁻¹: 17, 30, 80, 142, 164, 207, 236, 277, 284, 332, 354, 400, 481, 553, 632, 680, 688, 724, 811, 847, 874, 951, 973, 979, 982, 999, 1037, 1044, 1072, 1104, 1143, 1151, 1195, 1229, 1267, 1286, 1330, 1342, 1380, 1420, 1451, 1455, 1469, 1502, 1521, 1666, 3042, 3063, 3113, 3131, 3137, 3150, 3158, 3169, 3176, 3220, 3236
Zero-point energy: 444.8 kJ/mol
Entropy at 298.15 K (vibrations below 60 cm^-1 counted as 60): 436.2 J/(mol K)
Rotational constants (GHz): 1.741, 0.738, 0.623

21
C7H11FOS
H 1.85 -0.85 2.18
H -1.76 0.71 -1.39
H 2.42 0.88 2.12
C 0.79 -0.95 -0.33
C 1.68 0.15 1.81
H -1.96 1.30 -3.07
H 0.21 -1.99 -2.07
C 0.26 0.60 1.67
H -0.57 -1.36 1.99
H 0.90 -1.89 0.19
H 0.06 1.65 1.82
C -0.84 -0.31 2.09
F -1.97 -0.10 1.30
H 1.35 1.14 -0.16
C 1.08 0.28 0.44
H -2.10 -0.44 -2.71
H -1.14 -0.12 3.12
S 0.16 0.32 -2.74
C 0.39 -1.03 -1.60
C -1.61 0.48 -2.44
O 0.79 1.56 -2.22

**C[Si](C)(C)/C=C\[C@@H](C=O)[Si](C)(C)C, C10H22OSi2**

Vibrational wavenumbers, cm⁻¹: 29, 37, 54, 81, 98, 109, 144, 153, 155, 157, 168, 169, 181, 186, 198, 202, 213, 219, 227, 230, 240, 253, 280, 299, 429, 503, 572, 605, 654, 676, 676, 684, 694, 700, 702, 704, 721, 749, 767, 776, 781, 802, 860, 862, 863, 866, 872, 882, 961, 976, 1030, 1093, 1108, 1247, 1283, 1286, 1288, 1292, 1293, 1297, 1306, 1406, 1422, 1455, 1457, 1460, 1461, 1462, 1463, 1466, 1470, 1472, 1474, 1478, 1482, 1646, 1752, 2915, 3026, 3026, 3026, 3026, 3029, 3030, 3080, 3091, 3103, 3106, 3108, 3110, 3110, 3112, 3113, 3113, 3115, 3119, 3119, 3122, 3147
Zero-point energy: 768.7 kJ/mol
Entropy at 298.15 K (vibrations below 60 cm^-1 counted as 60): 608.0 J/(mol K)
Rotational constants (GHz): 0.895, 0.363, 0.318

35
C10H22OSi2
Si -1.22 -0.10 1.80
C 2.63 0.21 -3.16
H -0.70 -1.43 -1.65
C 0.52 -0.65 1.20
C 1.15 -1.36 2.35
H -1.94 1.50 3.53
C -2.18 0.52 0.33
H -2.38 -0.27 -0.39
Si 1.04 0.30 -2.17
H 0.35 -1.36 0.39
C 0.26 -1.41 -2.16
H 2.07 1.90 -0.57
H 1.71 1.13 1.58
H 0.10 -1.72 -3.19
C 1.29 0.56 0.76
H -1.63 1.32 -0.18
H -0.29 0.94 3.84
C -0.13 1.48 -3.02
H -2.12 -2.41 1.86
H -1.56 -1.91 3.46
O 1.85 -0.85 3.19
H -1.10 1.53 -2.52
H 3.33 -0.49 -2.71
H 0.28 2.49 -3.04
C -2.08 -1.57 2.56
H 3.11 1.18 -3.20
C 1.49 0.98 -0.50
H -3.10 -1.32 2.83
H 0.91 -2.15 -1.69
H 2.44 -0.12 -4.18
H -0.31 1.18 -4.05
H 0.90 -2.44 2.42
H -0.59 2.16 2.60
H -3.14 0.93 0.65
C -0.99 1.25 3.06